Calculated geometry and vibrations of CC(=O)NCC(=O)OC(=O)Cc1ccc(Cl)cc1, C12H12ClNO4 (isolated molecules, Å, at the energy minimum):

30
CC(=O)NCC(=O)OC(=O)Cc1ccc(Cl)cc1 C12H12ClNO4
C 0.569 2.042 1.152
C 1.606 1.117 0.574
O 2.254 1.359 -0.428
N 1.811 -0.037 1.272
C 2.845 -0.943 0.865
C 2.615 -1.649 -0.457
O 3.485 -2.066 -1.148
O 1.291 -1.770 -0.901
C 0.342 -2.232 -0.048
O 0.580 -2.673 1.044
C -1.024 -2.129 -0.676
C -1.512 -0.699 -0.697
C -2.498 -0.285 0.194
C -2.960 1.028 0.191
C -2.417 1.930 -0.713
Cl -2.958 3.573 -0.706
C -1.432 1.540 -1.610
C -0.983 0.226 -1.598
H 0.356 2.827 0.435
H -0.350 1.505 1.386
H 0.950 2.489 2.070
H 1.205 -0.288 2.031
H 2.962 -1.713 1.623
H 3.789 -0.417 0.742
H -1.696 -2.752 -0.093
H -0.962 -2.519 -1.691
H -2.919 -0.993 0.896
H -3.728 1.347 0.880
H -1.014 2.257 -2.301
H -0.207 -0.075 -2.287

Frequencies (harmonic, cm-1): 28, 38, 51, 59, 66, 72, 95, 105, 124, 158, 182, 216, 272, 278, 308, 334, 375, 383, 402, 415, 425, 483, 509, 523, 587, 614, 638, 642, 671, 705, 712, 767, 787, 827, 845, 868, 879, 954, 961, 976, 987, 990, 1036, 1054, 1066, 1120, 1122, 1133, 1156, 1177, 1201, 1223, 1275, 1284, 1315, 1326, 1329, 1345, 1384, 1404, 1440, 1448, 1474, 1481, 1490, 1531, 1546, 1621, 1645, 1752, 1802, 1865, 3050, 3076, 3089, 3122, 3145, 3150, 3174, 3182, 3197, 3212, 3216, 3665
Zero-point energy: 142.4 kcal/mol
Entropy at 298.15 K (vibrations below 60 cm^-1 counted as 60): 572.1 J/(mol K)
Rotational constants (GHz): 0.692, 0.252, 0.217